## Computed enthalpies of isomers (isolated molecules, 298.15 K, ±0.2 kcal/mol)

### C9H13NO2

isomer                   relative enthalpy (kcal/mol)
CC(=O)C/C=C/C=N/CC(C)=O  0.0
CC(=O)C/C=C\C=N\CC(C)=O  2.0
CC(=O)C/C=C/C=N\CC(C)=O  3.4
CC(=O)C/C=C\C=N/CC(C)=O  3.7

### C11H14N2O2

isomer                                      relative enthalpy (kcal/mol)
CN(C)[C@@H]1C[C@H]1c1ccc([N+](=O)[O-])cc1   0.0
CN(C)[C@@H]1C[C@@H]1c1ccc([N+](=O)[O-])cc1  0.6

### C5H9FO2Si

isomer                  relative enthalpy (kcal/mol)
O=C(/C=C(\O)[SiH3])CCF  0.0
O=C(/C=C(/O)[SiH3])CCF  3.7

### C13H13NO

isomer                  relative enthalpy (kcal/mol)
OCc1cccn1/C=C/c1ccccc1  0.0
OCc1cccn1/C=C\c1ccccc1  2.2

### C3H6BrNOS

isomer              relative enthalpy (kcal/mol)
NC(=O)[C@@H](Br)CS  0.0
O=C(CS)NCBr         5.3
O=C(CBr)NCS         6.3
O=CN(CS)CBr         14.0
NCSC(=O)CBr         14.9
C[S@@](=O)C/N=C\Br  46.2
CS/C(CBr)=N/O       52.2
C[S@@](=O)/C=N/CBr  53.0

### C6H7NO

isomer         relative enthalpy (kcal/mol)
C#CC/N=C/CC=O  0.0
C#CC/N=C\CC=O  3.0

### C4H5F3

isomer          relative enthalpy (kcal/mol)
C/C=C/C(F)(F)F  0.0
C/C=C\C(F)(F)F  2.2

### C16H21N5OS

isomer                                          relative enthalpy (kcal/mol)
Cc1nc(Cc2ccsn2)ncc1/C=C/[C@@H]1OCN[C@H]1N(C)C   0.0
Cc1nc(Cc2ccsn2)ncc1/C=C\[C@@H]1OCN[C@H]1N(C)C   1.4
Cc1nc(Cc2ccsn2)ncc1/C=C/[C@@H]1OCN[C@@H]1N(C)C  1.8
Cc1nc(Cc2ccsn2)ncc1/C=C\[C@@H]1OCN[C@@H]1N(C)C  2.2